Conformers of CS[C@H]1C[C@H](NN)[C@]1(N)/C(=N\c1nnns1)C(F)(F)F (calculated, isolated molecules, atoms numbered as in the SMILES, hydrogens last, ±0.004 eV)

conformer: shape, ΔE (eV)
1: C1-S2-C3-C4 -23°; C4-C5-N6-N7 172°; C5-N6-N7-H29 157°; C5-C8-N9-H31 -80°; C5-C8-C10-N11 61°; hydrogen bond N9-H···N13 2.08 Å, 0.000
2: C1-S2-C3-C4 126°; C4-C5-N6-N7 73°; C5-N6-N7-H29 -83°; C5-C8-N9-H31 28°; C5-C8-C10-N11 74°, 0.025
3: C1-S2-C3-C4 87°; C4-C5-N6-N7 -45°; C5-N6-N7-H29 92°; C5-C8-N9-H31 156°; C5-C8-C10-N11 -137°, 0.129
4: C1-S2-C3-C4 60°; C4-C5-N6-N7 79°; C5-N6-N7-H29 -86°; C5-C8-N9-H31 72°; C5-C8-C10-N11 50°; hydrogen bond N9-H···N13 2.19 Å, 0.135